# Electron affinities of radicals, computed (isolated molecules, 298.15 K, ±2 kJ/mol)

radical	anion	electron affinity (kJ/mol)
[O]P(=O)(O)OC=CC1CC1	O=P([O-])(O)OC=CC1CC1	390
[O]P(=O)(O)OC=Cc1cccs1	O=P([O-])(O)OC=Cc1cccs1	391
[O]P(=O)(O)OC=Cc1ccc(F)cc1	O=P([O-])(O)OC=Cc1ccc(F)cc1	408
[O]P(=O)(O)OC=CCCO	O=P([O-])(O)OC=CCCO	436
[O]P(=O)(O)OC=Cc1ccncc1	O=P([O-])(O)OC=Cc1ccncc1	436
[O]P(=O)(O)OC=C[SiH3]	O=P([O-])(O)OC=C[SiH3]	461
[O]P(=O)(O)OC=CCl	O=P([O-])(O)OC=CCl	468
[O]P(=O)(O)OC=CC(F)(F)F	O=P([O-])(O)OC=CC(F)(F)F	487
[O]P(=O)(O)OC=Cc1ccc([N+](=O)[O-])cc1	O=[N+]([O-])c1ccc(C=COP(=O)([O-])O)cc1	493
[O]P(=O)(O)OC=CC=O	O=CC=COP(=O)([O-])O	499